# Computed conformers of CO[C@H]1C[C@H](B(O)O)C[C@@H](C(N)=O)C1 (isolated molecules, atoms numbered as in the SMILES, hydrogens last, ±0.4 kJ/mol)

conformer: shape, energy above the lowest (kJ/mol)
- 1: C1-O2-C3-C4 72°; C4-C5-B6-O7 -143°; C5-B6-O7-H22 -176°; C5-B6-O8-H23 -2°; C9-C10-C11-N12 -94°; O2 on C3 equatorial; B6 on C5 axial; C11 on C10 equatorial, 0.0
- 2: C1-O2-C3-C4 160°; C4-C5-B6-O7 -19°; C5-B6-O7-H22 -178°; C5-B6-O8-H23 -3°; C9-C10-C11-N12 178°; O2 on C3 axial; B6 on C5 equatorial; C11 on C10 axial, 2.9
- 3: C1-O2-C3-C4 165°; C4-C5-B6-O7 178°; C5-B6-O7-H22 180°; C5-B6-O8-H23 179°; C9-C10-C11-N12 -13°; O2 on C3 axial; B6 on C5 equatorial; C11 on C10 axial, 9.9
- 4: C1-O2-C3-C4 170°; C4-C5-B6-O7 39°; C5-B6-O7-H22 177°; C5-B6-O8-H23 -176°; C9-C10-C11-N12 -84°; O2 on C3 equatorial; B6 on C5 axial; C11 on C10 equatorial, 11.0
- 5: C1-O2-C3-C4 162°; C4-C5-B6-O7 17°; C5-B6-O7-H22 176°; C5-B6-O8-H23 -179°; C9-C10-C11-N12 101°; O2 on C3 equatorial; B6 on C5 axial; C11 on C10 equatorial, 16.8